# Interaction energies (computed, gas phase, molecules kept rigid in the shapes that they have in contact, zero with the same shapes far apart, ±0.1 kcal/mol)

## NCC=S and FC(F)F (fluoroform), S···C

distance (Å),energy (kcal/mol)
3.32,-2.2
3.52,-3.5
3.72,-3.8
3.92,-3.6
4.12,-3.2
4.42,-2.6
4.72,-2.0
5.22,-1.2
5.72,-0.7
6.72,-0.3
7.72,-0.1
9.72,0.0

## O/N=C/Br and Cc1ccccc1 (toluene), H···C

distance (Å),energy (kcal/mol)
2.01,-2.9
2.21,-4.8
2.41,-5.2
2.61,-5.0
2.81,-4.5
3.11,-3.6
3.41,-2.8
3.91,-1.8
4.41,-1.1
5.41,-0.5
6.41,-0.2
8.41,-0.1

## N/C=C/C(N)=O and O (water), O···H

distance (Å),energy (kcal/mol)
1.42,-3.9
1.62,-9.7
1.82,-11.0
2.02,-10.3
2.22,-8.9
2.52,-6.7
2.82,-4.9
3.32,-2.9
3.82,-1.7
4.82,-0.8
5.82,-0.4
7.82,-0.2

## C=CNC(=O)O and CNC (dimethylamine), H···N

distance (Å),energy (kcal/mol)
1.27,-3.6
1.47,-13.3
1.67,-15.3
1.87,-14.3
2.07,-12.2
2.37,-8.9
2.67,-6.3
3.17,-3.5
3.67,-2.0
4.67,-0.8
5.67,-0.3
7.67,-0.1

## CO (methanol) and N#Cc1ccccc1 (benzonitrile), H···N

distance (Å),energy (kcal/mol)
1.66,-1.9
1.86,-4.6
2.06,-5.2
2.26,-4.9
2.46,-4.3
2.76,-3.3
3.06,-2.6
3.56,-1.7
4.06,-1.1
5.06,-0.6
6.06,-0.4
8.06,-0.2

## CC#C[SiH3] and O (water), C···O

distance (Å),energy (kcal/mol)
2.72,-1.5
2.92,-3.5
3.12,-4.0
3.32,-3.8
3.52,-3.3
3.82,-2.5
4.12,-1.8
4.62,-1.1
5.12,-0.7
6.12,-0.3
7.12,-0.2
9.12,-0.1